Effects of one substituent, computed (gas phase, 298.15 K, from a machine-learned potential, ±0.5 kcal/mol)

Addition of methanol to the carbonyl group with CO:

{"substituent": "4-cyanophenyl", "molecule": "C=C(C)C(C=O)Cc1ccc(C#N)cc1", "product": "C=C(C)C(Cc1ccc(C#N)cc1)C(O)OC", "reaction_enthalpy_kcal_per_mol": -12.8}
{"substituent": "H", "molecule": "C=C(C)C(C)C=O", "product": "C=C(C)C(C)C(O)OC", "reaction_enthalpy_kcal_per_mol": -12.8}
{"substituent": "amino", "molecule": "C=C(C)C(C=O)CN", "product": "C=C(C)C(CN)C(O)OC", "reaction_enthalpy_kcal_per_mol": -12.7}
{"substituent": "chloro", "molecule": "C=C(C)C(C=O)CCl", "product": "C=C(C)C(CCl)C(O)OC", "reaction_enthalpy_kcal_per_mol": -12.3}
{"substituent": "difluoromethyl", "molecule": "C=C(C)C(C=O)CC(F)F", "product": "C=C(C)C(CC(F)F)C(O)OC", "reaction_enthalpy_kcal_per_mol": -11.1}
{"substituent": "vinyl", "molecule": "C=CCC(C=O)C(=C)C", "product": "C=CCC(C(=C)C)C(O)OC", "reaction_enthalpy_kcal_per_mol": -10.9}

Deprotonation enthalpy:

{"substituent": "nitro", "molecule": "COC(=O)CCC[N+](=O)[O-]", "product": "COC(=O)CC[CH-][N+](=O)[O-]", "deprotonation_enthalpy_kcal_per_mol": 352.4}
{"substituent": "formyl", "molecule": "COC(=O)CCCC=O", "product": "COC(=O)CC[CH-]C=O", "deprotonation_enthalpy_kcal_per_mol": 358.9}
{"substituent": "acetyl", "molecule": "COC(=O)CCCC(C)=O", "product": "COC(=O)CC[CH-]C(C)=O", "deprotonation_enthalpy_kcal_per_mol": 362.7}
{"substituent": "carboxy", "molecule": "COC(=O)CCCC(=O)O", "product": "COC(=O)CC[CH-]C(=O)O", "deprotonation_enthalpy_kcal_per_mol": 364.4}
{"substituent": "methylsulfonyl", "molecule": "COC(=O)CCCS(C)(=O)=O", "product": "COC(=O)CC[CH-]S(C)(=O)=O", "deprotonation_enthalpy_kcal_per_mol": 365.8}
{"substituent": "methoxycarbonyl", "molecule": "COC(=O)CCCC(=O)OC", "product": "COC(=O)[CH-]CCC(=O)OC", "deprotonation_enthalpy_kcal_per_mol": 367.8}
{"substituent": "cyano", "molecule": "COC(=O)CCCC#N", "product": "COC(=O)CC[CH-]C#N", "deprotonation_enthalpy_kcal_per_mol": 370.5}
{"substituent": "carbamoyl", "molecule": "COC(=O)CCCC(N)=O", "product": "COC(=O)CC[CH-]C(N)=O", "deprotonation_enthalpy_kcal_per_mol": 371.7}

Proton affinity:

{"substituent": "nitro", "molecule": "O=C(C[N+](=O)[O-])C(O)CCO", "product": "O=[N+]([O-])CC(=[OH+])C(O)CCO", "proton_affinity_kcal_per_mol": 198.6}
{"substituent": "formyl", "molecule": "O=CCC(=O)C(O)CCO", "product": "O=CCC(=[OH+])C(O)CCO", "proton_affinity_kcal_per_mol": 207.1}
{"substituent": "H", "molecule": "CC(=O)C(O)CCO", "product": "CC(=[OH+])C(O)CCO", "proton_affinity_kcal_per_mol": 207.2}
{"substituent": "chloromethyl", "molecule": "O=C(CCCl)C(O)CCO", "product": "OCCC(O)C(=[OH+])CCCl", "proton_affinity_kcal_per_mol": 207.2}
{"substituent": "methoxymethyl", "molecule": "COCCC(=O)C(O)CCO", "product": "COCCC(=[OH+])C(O)CCO", "proton_affinity_kcal_per_mol": 213.5}
{"substituent": "4-aminophenyl", "molecule": "Nc1ccc(CC(=O)C(O)CCO)cc1", "product": "Nc1ccc(CC(=[OH+])C(O)CCO)cc1", "proton_affinity_kcal_per_mol": 214.5}